## Proton affinities, computed (isolated molecules, 298.15 K, ±0.5 kcal/mol)

### CC(C)C1CCN(c2ccccc2)C1

ion formed: atom, proton affinity (kcal/mol)
CC(C)C1CC[NH+](c2ccccc2)C1: N, 227.1

### CC(C)C1CCNC1

CC(C)C1CC[NH2+]C1: N, 229.3

### CC(C)N1CCC(Br)C1

CC(C)[NH+]1CCC(Br)C1: N, 232.5

### CC(C)N1CCC(C#N)C1

CC(C)[NH+]1CCC(C#N)C1: N, 225.7
CC(C)N1CCC(C#[NH+])C1: N, 196.9